Tautomeric equilibria (calculated, gas phase, 298.15 K, ±0.6 kcal/mol)

tautomer A: tautomer B; ΔH (A to B) (kcal/mol); ΔG (A to B) (kcal/mol)
CSc1cccc(C=CCC(C)=O)c1: C=C(O)CC=Cc1cccc(SC)c1; 11.5; 11.9
CSc1cccc(C=CCC(C)=O)c1: CSc1cccc(C=CC=C(C)O)c1; 5.4; 5.7
CSc1cccc(C=CCC(C)=O)c1: CSc1cccc(CC=CC(C)=O)c1; 0.4; 0.8
CSc1cccc(C=CCC(C)=O)c1: C=C(O)C=CCc1cccc(SC)c1; 10.5; 11.5